Geometry of O=C(O)CCC#CF, C5H5FO2, calculated (gas phase, Å, at the energy minimum)

Rotational constants (GHz): 8.131, 0.670, 0.624

13
C5H5FO2
F 1.73 -2.09 -3.43
H 0.56 -0.89 0.93
O -1.65 1.23 1.33
H -0.45 1.48 3.25
C -0.54 0.82 1.50
H -1.40 -0.65 -0.64
C 1.01 -1.45 -2.58
C 0.28 0.07 0.49
H 1.22 0.61 0.34
C -0.47 -0.12 -0.82
C 0.33 -0.85 -1.80
H -0.75 0.86 -1.22
O 0.14 0.99 2.66